**Deprotonation enthalpies of CNC1CCC1 (calculated, isolated molecules, 298.15 K, ±1.8 kJ/mol)**

{"ion_formed": "C[N-]C1CCC1", "atom": "N", "deprotonation_enthalpy_kj_per_mol": 1629}